Binding of pairs of molecules (calculated, isolated molecules, best geometry found, against the relaxed molecules far apart, from a machine-learned potential, ±0.4 kJ/mol)

pair,binding energy (kJ/mol)
CNC(=O)CN with O=c1cc[nH]c(=O)[nH]1,59.7